A relaxed molecule, calculated positions (bohr). Atoms in the order of the SMILES, hydrogens last

Cc1ccc(-c2ccc(C3CCC3)[nH]2)cc1

33
Cc1ccc(-c2ccc(C3CCC3)[nH]2)cc1
C 10.412 -0.802 -2.480
C 7.807 -0.693 -1.354
C 7.230 -2.017 0.856
C 4.839 -1.906 1.921
C 2.932 -0.442 0.822
C 0.421 -0.344 1.957
C -0.360 -0.696 4.418
C -3.021 -0.367 4.478
C -3.817 0.171 2.059
C -6.376 0.618 1.021
C -7.393 -1.049 -1.169
C -8.763 1.307 -2.207
C -6.895 2.949 -0.679
N -1.700 0.202 0.560
C 3.511 0.895 -1.380
C 5.906 0.756 -2.451
H 11.645 0.609 -1.623
H 10.360 -0.440 -4.505
H 11.272 -2.645 -2.177
H 8.666 -3.179 1.732
H 4.420 -2.996 3.599
H 0.860 -1.083 5.999
H -4.233 -0.495 6.107
H -7.720 0.591 2.580
H -8.508 -2.699 -0.668
H -5.860 -1.631 -2.418
H -10.668 1.450 -1.444
H -8.833 1.566 -4.242
H -7.590 4.657 0.229
H -5.232 3.418 -1.803
H -1.713 0.390 -1.326
H 2.101 2.096 -2.248
H 6.302 1.808 -4.161